# Calculated conformers (isolated molecules, atoms numbered as in the SMILES, hydrogens last, ±0.4 kJ/mol)

## Oc1nc2ncccc2n1COC(F)F

conformer: shape | ΔE (kJ/mol)
1: H16-O1-C2-N3 2°; C9-N10-C11-O12 -65°; N10-C11-O12-C13 -89°; C11-O12-C13-F14 58° | 0.0
2: H16-O1-C2-N3 0°; C9-N10-C11-O12 76°; N10-C11-O12-C13 -142°; C11-O12-C13-F14 62° | 0.5
3: H16-O1-C2-N3 1°; C9-N10-C11-O12 96°; N10-C11-O12-C13 -104°; C11-O12-C13-F14 57° | 1.0
4: H16-O1-C2-N3 0°; C9-N10-C11-O12 -94°; N10-C11-O12-C13 67°; C11-O12-C13-F14 179° | 3.5

## Oc1ncc(CO[C@H]2CCS[C@H]3CCCCC[C@H]23)s1

1: H20-O1-C2-N3 0°; C4-C5-C6-O7 -110°; C5-C6-O7-C8 76°; C6-O7-C8-C9 85°; O7 on C8 equatorial; C13 on C12 equatorial; C17 on C18 equatorial | 0.0
2: H20-O1-C2-N3 0°; C4-C5-C6-O7 123°; C5-C6-O7-C8 173°; C6-O7-C8-C9 79°; O7 on C8 equatorial; C13 on C12 equatorial; C17 on C18 equatorial | 8.0
3: H20-O1-C2-N3 0°; C4-C5-C6-O7 117°; C5-C6-O7-C8 -68°; C6-O7-C8-C9 -43°; O7 on C8 equatorial; C13 on C12 equatorial; C17 on C18 equatorial | 15.0
4: H20-O1-C2-N3 0°; C4-C5-C6-O7 -134°; C5-C6-O7-C8 93°; C6-O7-C8-C9 -62°; O7 on C8 equatorial; C13 on C12 equatorial; C17 on C18 equatorial | 16.3
5: H20-O1-C2-N3 0°; C4-C5-C6-O7 -115°; C5-C6-O7-C8 74°; C6-O7-C8-C9 83° | 18.6

## Oc1ncc(/N=C/[C@H]2CCCN[C@H]2/N=N/c2ccccn2)cc1F

1: H25-O1-C2-N3 -1°; C4-C5-N6-C7 -48°; N6-C7-C8-C9 131°; N12-C13-N14-N15 -136°; N14-N15-C16-C17 19°; C7 on C8 equatorial; N14 on C13 axial | 0.0
2: H25-O1-C2-N3 0°; C4-C5-N6-C7 -145°; N6-C7-C8-C9 21°; N12-C13-N14-N15 -21°; N14-N15-C16-C17 -28°; C7 on C8 axial; N14 on C13 equatorial | 1.1
3: H25-O1-C2-N3 -1°; C4-C5-N6-C7 -146°; N6-C7-C8-C9 -131°; N12-C13-N14-N15 -89°; N14-N15-C16-C17 35°; C7 on C8 equatorial; N14 on C13 axial | 2.5
4: H25-O1-C2-N3 0°; C4-C5-N6-C7 -50°; N6-C7-C8-C9 90°; N12-C13-N14-N15 -148°; N14-N15-C16-C17 -148°; C7 on C8 axial; N14 on C13 equatorial | 7.0
5: H25-O1-C2-N3 0°; C4-C5-N6-C7 -50°; N6-C7-C8-C9 95°; N12-C13-N14-N15 -145°; N14-N15-C16-C17 -150°; C7 on C8 axial; N14 on C13 equatorial | 10.3

## Oc1ncc(/N=C\[C@H]2CCCN[C@H]2/N=N\c2ccccn2)cc1F

1: H25-O1-C2-N3 0°; C4-C5-N6-C7 -65°; N6-C7-C8-C9 169°; N12-C13-N14-N15 -95°; N14-N15-C16-C17 -132°; C7 on C8 equatorial; N14 on C13 axial; hydrogen bond N12-H···N21 2.27 Å | 0.0
2: H25-O1-C2-N3 0°; C4-C5-N6-C7 -79°; N6-C7-C8-C9 157°; N12-C13-N14-N15 -99°; N14-N15-C16-C17 -129°; C7 on C8 equatorial; N14 on C13 axial | 0.5
3: H25-O1-C2-N3 -1°; C4-C5-N6-C7 -87°; N6-C7-C8-C9 109°; N12-C13-N14-N15 -148°; N14-N15-C16-C17 -112°; C7 on C8 axial; N14 on C13 equatorial | 16.7

## Oc1ncc(/N=C\[C@H]2CCCN[C@@H]2/N=N/c2ccccn2)cc1F

1: H25-O1-C2-N3 1°; C4-C5-N6-C7 109°; N6-C7-C8-C9 127°; N12-C13-N14-N15 138°; N14-N15-C16-C17 19°; C7 on C8 equatorial; N14 on C13 equatorial | 0.0
2: H25-O1-C2-N3 1°; C4-C5-N6-C7 75°; N6-C7-C8-C9 84°; N12-C13-N14-N15 130°; N14-N15-C16-C17 -24°; C7 on C8 axial; N14 on C13 axial | 1.0
3: H25-O1-C2-N3 -1°; C4-C5-N6-C7 -91°; N6-C7-C8-C9 94°; N12-C13-N14-N15 127°; N14-N15-C16-C17 -25°; C7 on C8 axial; N14 on C13 axial | 1.7
4: H25-O1-C2-N3 0°; C4-C5-N6-C7 -65°; N6-C7-C8-C9 109°; N12-C13-N14-N15 24°; N14-N15-C16-C17 -142°; C7 on C8 axial; N14 on C13 axial | 5.3
5: H25-O1-C2-N3 0°; C4-C5-N6-C7 -101°; N6-C7-C8-C9 -87°; N12-C13-N14-N15 -27°; N14-N15-C16-C17 -30°; C7 on C8 equatorial; N14 on C13 equatorial | 13.2

## Oc1ncc2ccccc2c1Cl

conformer: shape; ΔE (kJ/mol)
1: H13-O1-C2-N3 1°; 0.0
2: H13-O1-C2-N3 180°; 5.4